**Geometry of CN(C)c1cc(F)n[nH]1, C5H8FN3, computed (gas phase, Å, at the energy minimum)**

Rotational constants (GHz): 4.087, 1.044, 0.848

17
C5H8FN3
C -1.92 0.01 0.18
N -0.59 -0.17 0.72
C -0.28 0.68 1.85
C 0.40 -0.27 -0.25
C 0.31 -0.55 -1.60
C 1.66 -0.57 -2.00
F 2.09 -0.80 -3.23
N 2.52 -0.33 -1.05
N 1.71 -0.13 0.04
H -2.15 -0.79 -0.52
H -2.04 0.97 -0.34
H -2.64 -0.05 1.00
H 0.59 0.30 2.39
H -1.12 0.64 2.54
H -0.10 1.72 1.56
H -0.56 -0.71 -2.21
H 2.14 0.04 0.92